## Computed geometry (gas phase, Å, at the energy minimum)

28
C13H13NO
C -1.00 3.29 -0.87
H -1.44 -5.41 1.59
O -1.57 -3.48 1.05
C 0.24 4.02 -0.48
N 3.22 -0.33 -2.24
C -0.76 -4.60 1.36
C 0.45 -2.18 0.68
C 0.00 2.64 0.06
C -1.21 -0.03 0.05
C -1.76 -1.25 0.40
C 0.18 0.14 -0.02
H -2.83 -1.39 0.44
C -0.93 -2.33 0.72
C 0.99 -0.95 0.31
C 0.75 1.44 -0.40
H -1.95 3.60 -0.45
H 0.15 4.83 0.22
H 2.28 2.57 -1.34
C 1.87 1.58 -1.14
H -1.86 0.79 -0.19
H 1.00 4.16 -1.24
H 1.11 -2.99 0.93
C 2.60 0.51 -1.74
H -1.05 2.90 -1.87
H -0.31 2.58 1.09
H -0.12 -4.87 0.52
H -0.13 -4.39 2.23
H 2.07 -0.85 0.30

Structure: COc1ccc(/C(=C\C#N)C2CC2)cc1

36
C15H12F2N6O
C 0.15 2.04 -0.28
C 0.76 1.87 2.45
H -0.39 1.32 -2.27
C 0.63 0.69 1.69
H 0.35 -0.22 -1.45
C -0.21 2.19 -1.65
C -0.36 3.43 -2.21
H 0.30 1.16 4.45
H 1.28 -1.66 -2.54
H -1.36 -6.21 -0.03
F 1.21 2.92 4.51
N -0.74 -4.76 -2.06
C -0.71 -3.89 -1.03
C 0.15 4.48 -0.11
N -2.01 -5.49 0.22
H 0.77 -0.27 2.15
C -0.04 -1.64 -0.07
H -2.75 -5.53 -0.47
F 2.24 1.05 4.07
C 0.31 3.21 0.50
C 1.07 1.72 3.91
C 0.65 -2.52 -2.34
C -0.17 4.59 -1.44
H -0.29 5.57 -1.89
N 0.63 -3.42 -3.34
C 0.62 3.11 1.88
H 0.73 4.00 2.47
H 0.29 5.37 0.50
N -0.09 -4.51 -3.18
O -0.32 -1.95 1.08
N -1.37 -4.25 0.08
H -0.64 3.52 -3.25
C 0.34 0.77 0.35
H -1.26 -3.68 0.90
C -0.03 -2.66 -1.16
N 0.25 -0.37 -0.46

Structure: NNc1nnncc1C(=O)Nc1cc(C(F)F)cc2ccccc12

21
C6H11NO3
O 0.79 -1.46 -2.19
H 2.58 1.92 -0.60
C -0.85 -0.43 0.80
O 1.24 -2.24 -0.22
H 2.94 0.61 0.55
H -1.71 1.57 0.25
H 0.25 0.95 2.01
C -1.89 0.50 0.12
N 0.52 -1.67 -1.02
C -1.50 -0.08 -1.26
H -1.22 -1.00 1.65
C 2.25 1.43 0.31
H -2.91 0.27 0.41
H -0.77 0.54 -1.77
C 0.44 0.25 1.19
O 0.95 0.93 0.07
H 2.25 2.14 1.13
H -1.40 -2.14 -0.47
C -0.81 -1.23 -0.52
H 1.16 -0.50 1.54
H -2.30 -0.35 -1.94

Structure: COC[C@H]1CC[C@H]1[N+](=O)[O-]